**Calculated reaction enthalpies from bond strengths (isolated molecules, 298.15 K, bond dissociation enthalpies in kJ/mol, ±2 kJ/mol)**

CCCC(=O)O + CCl -> CCCC + O=C(O)Cl: ΔH 13.5 kJ/mol
  broken: C-C in CCCC(=O)O 389.7, C-Cl in CCl 349.7
  formed: C-C in CCCC 373.9, C-Cl in O=C(O)Cl 352.0

O=[N+]([O-])c1conn1 + CCl -> C[N+](=O)[O-] + Clc1conn1: ΔH -19.8 kJ/mol
  broken: N-C in O=[N+]([O-])c1conn1 304.4, C-Cl in CCl 349.7
  formed: N-C in C[N+](=O)[O-] 253.2, C-Cl in Clc1conn1 420.7

C=C(C)C(O)(C#N)CO + N -> C=C(C)C(O)(C#N)CN + O: ΔH -20.1 kJ/mol
  broken: C-O in C=C(C)C(O)(C#N)CO 410.7, N-H in N 448.6
  formed: C-N in C=C(C)C(O)(C#N)CN 383.0, O-H in O 496.4

COCC(O)C(O)C=O + CCl -> C + COCC(O)C(O)(Cl)C=O: ΔH -34.7 kJ/mol
  broken: H-C in COCC(O)C(O)C=O 339.5, C-Cl in CCl 349.7
  formed: H-C in C 438.0, C-Cl in COCC(O)C(O)(Cl)C=O 285.9